Conformers of C[C@H](O)[C@@H](O)CCl, computed (isolated molecules, atoms numbered as in the SMILES, hydrogens last, ±0.1 kcal/mol):

conformer: shape | relative energy (kcal/mol)
1: C1-C2-O3-H12 -170°; C1-C2-C4-O5 175°; C2-C4-O5-H14 -179°; C2-C4-C6-Cl7 -178°; hydrogen bond O3-H···O5 2.18 Å | 0.00
2: C1-C2-O3-H12 -167°; C1-C2-C4-O5 175°; C2-C4-O5-H14 78°; C2-C4-C6-Cl7 -63°; hydrogen bond O3-H···O5 2.24 Å | 0.32
3: C1-C2-O3-H12 50°; C1-C2-C4-O5 66°; C2-C4-O5-H14 43°; C2-C4-C6-Cl7 66°; hydrogen bond O5-H···O3 2.15 Å | 0.61
4: C1-C2-O3-H12 71°; C1-C2-C4-O5 179°; C2-C4-O5-H14 -43°; C2-C4-C6-Cl7 -52°; hydrogen bond O5-H···O3 2.18 Å | 1.70
5: C1-C2-O3-H12 58°; C1-C2-C4-O5 -61°; C2-C4-O5-H14 180°; C2-C4-C6-Cl7 177° | 1.84